# Computed electron affinities of radicals (isolated molecules, 298.15 K, machine-learned potential, ±1.9 kJ/mol)

radical: anion; electron affinity (kJ/mol)
N#C[C](N)CCO: N#C[C-](N)CCO; 123.1
N#CCC[C](N)C#N: N#CCC[C-](N)C#N; 140.8
N#CC[C](N)C#N: N#CC[C-](N)C#N; 149.5
N#CCC([NH])C1CO1: N#CCC([NH-])C1CO1; 163.8
N#CCC([NH])CCF: N#CCC([NH-])CCF; 164.1
N#C[CH]C(N)CCF: N#C[CH-]C(N)CCF; 172.9
[NH]C(CCF)C(F)(F)F: [NH-]C(CCF)C(F)(F)F; 173.4
[NH]C(CBr)C(N)=O: [NH-]C(CBr)C(N)=O; 177.7
N#CCC([NH])CC=O: N#CCC([NH-])CC=O; 179.0
N#C[CH]C(N)C1CO1: N#C[CH-]C(N)C1CO1; 179.1
N#C[CH]C(N)CC=O: N#C[CH-]C(N)CC=O; 182.1
N#C[CH]C(N)CO: N#C[CH-]C(N)CO; 183.4
N[C](CC(=O)O)C(=O)O: N[C-](CC(=O)O)C(=O)O; 185.2
N#CCC([NH])CO: N#CCC([NH-])CO; 190.3
N#C[CH]CC(N)C#N: N#C[CH-]CC(N)C#N; 204.7
N#CCCC([NH])C#N: N#CCCC([NH-])C#N; 213.9
NC([CH]C(=O)O)CC=O: NC([CH-]C(=O)O)CC=O; 218.3
N#CCC([NH])C#N: N#CCC([NH-])C#N; 220.4
N#CC([NH])CCO: N#CC([NH-])CCO; 223.1
N#C[CH]C(N)C#N: N#C[CH-]C(N)C#N; 225.9
NC(CBr)CC[O]: NC(CBr)CC[O-]; 227.2
N#CCC(N)[CH]C=O: N#CCC(N)[CH-]C=O; 238.2
N#CCC(N)C[O]: N#CCC(N)C[O-]; 248.7
N#CC(N)CC[O]: N#CC(N)CC[O-]; 253.4
NC([CH]C=O)CC(=O)O: NC([CH-]C=O)CC(=O)O; 255.5
NC([CH]C(=O)O)C(=O)O: NC([CH-]C(=O)O)C(=O)O; 267.3
[NH]C(=O)C(N)CBr: [NH-]C(=O)C(N)CBr; 320.4
NC(CC=O)CC([O])=O: NC(CC=O)CC(=O)[O-]; 360.5
NC(CC(=O)O)C([O])=O: NC(CC(=O)O)C(=O)[O-]; 427.0